**Conformers, computed (isolated molecules, atoms numbered as in the SMILES, hydrogens last, from a machine-learned potential, ±0.4 kJ/mol)**

NC(=O)[C@]12CCC[C@@H]1CC[C@]2(C(F)F)S(=O)(=O)NC1CCCCC1

conformer: shape | ΔE (kJ/mol)
- 1: H25-N1-C2-O3 162°; N1-C2-C4-C5 -52°; C10-C11-C12-F13 57°; C10-C11-S15-O16 -169°; C11-S15-N18-C19 103°; N18 on C19 axial; hydrogen bond N1-H···O16 2.16 Å | 0.0
- 2: H25-N1-C2-O3 17°; N1-C2-C4-C5 -39°; C10-C11-C12-F13 61°; C10-C11-S15-O16 76°; C11-S15-N18-C19 158°; N18 on C19 axial | 5.2
- 3: H25-N1-C2-O3 19°; N1-C2-C4-C5 -52°; C10-C11-C12-F13 56°; C10-C11-S15-O16 174°; C11-S15-N18-C19 107°; N18 on C19 axial; hydrogen bond N1-H···O16 2.26 Å | 5.4
- 4: H25-N1-C2-O3 -13°; N1-C2-C4-C5 167°; C10-C11-C12-F13 -179°; C10-C11-S15-O16 -43°; C11-S15-N18-C19 131°; N18 on C19 axial; hydrogen bond N1-H···O16 2.09 Å | 6.6
- 5: H25-N1-C2-O3 16°; N1-C2-C4-C5 -45°; C10-C11-C12-F13 178°; C10-C11-S15-O16 -171°; C11-S15-N18-C19 -103°; N18 on C19 axial; hydrogen bond N1-H···O16 2.23 Å | 9.4

NC(=O)[C@]12CCC[C@@H]1CC[C@@]2(C(F)F)S(=O)(=O)NC1CCCCC1

- 1: H25-N1-C2-O3 -163°; N1-C2-C4-C5 -59°; C10-C11-C12-F13 -52°; C10-C11-S15-O16 72°; C11-S15-N18-C19 110°; N18 on C19 equatorial | 0.0
- 2: H25-N1-C2-O3 12°; N1-C2-C4-C5 144°; C10-C11-C12-F13 52°; C10-C11-S15-O16 178°; C11-S15-N18-C19 -102°; N18 on C19 equatorial | 1.7
- 3: H25-N1-C2-O3 169°; N1-C2-C4-C5 127°; C10-C11-C12-F13 46°; C10-C11-S15-O16 157°; C11-S15-N18-C19 80°; N18 on C19 equatorial | 3.2
- 4: H25-N1-C2-O3 -163°; N1-C2-C4-C5 -58°; C10-C11-C12-F13 -49°; C10-C11-S15-O16 76°; C11-S15-N18-C19 -130°; N18 on C19 equatorial | 3.3
- 5: H25-N1-C2-O3 -157°; N1-C2-C4-C5 178°; C10-C11-C12-F13 -141°; C10-C11-S15-O16 -173°; C11-S15-N18-C19 -119°; N18 on C19 equatorial | 4.1

NC(=O)[C@]12CCC[C@H]1CCS2

- 1: H12-N1-C2-O3 -4°; N1-C2-C4-C5 -126° | 0.0
- 2: H12-N1-C2-O3 -5°; N1-C2-C4-C5 -142° | 0.7
- 3: H12-N1-C2-O3 -7°; N1-C2-C4-C5 -159° | 3.1
- 4: H12-N1-C2-O3 177°; N1-C2-C4-C5 -110° | 6.8
- 5: H12-N1-C2-O3 13°; N1-C2-C4-C5 -63° | 7.6